# Calculated enthalpies of homolysis (isolated molecules, 298.15 K, ±0.5 kcal/mol)

## OCC#CCO

| bond | radicals formed | enthalpy of homolysis (kcal/mol) |
| --- | --- | --- |
| C-C | [CH2]O + [C]#CCO | 119.4 |
| O-H | [O]CC#CCO + [H] | 106.0 |
| C-H | O[CH]C#CCO + [H] | 82.9 |
| C-O | [OH] + [CH2]C#CCO | 80.5 |

## OCCC#CCC(F)(F)F

| bond | radicals formed | enthalpy of homolysis (kcal/mol) |
| --- | --- | --- |
| C-F | OCCC#CC[C](F)F + [F] | 127.8 |
| C-C | [CH2]CO + [C]#CCC(F)(F)F | 127.3 |
| C-C | [C]#CCCO + [CH2]C(F)(F)F | 125.4 |
| O-H | [O]CCC#CCC(F)(F)F + [H] | 106.1 |
| C-H | O[CH]CC#CCC(F)(F)F + [H] | 97.1 |
| C-O | [OH] + [CH2]CC#CCC(F)(F)F | 96.2 |
| C-H | OCCC#C[CH]C(F)(F)F + [H] | 91.7 |
| C-H | OC[CH]C#CCC(F)(F)F + [H] | 90.9 |
| C-C | [CH2]C#CCCO + F[C](F)F | 88.1 |
| C-C | [CH2]O + [CH2]C#CCC(F)(F)F | 77.1 |